# Geometry (computed, isolated molecules, Å, at the energy minimum)

## C=C(/C=C/C(C)=O)C(F)(F)F, C7H7F3O

18
C7H7F3O
C -2.66 -1.29 0.40
C -1.34 -1.10 0.29
C -0.79 0.21 -0.02
C 0.51 0.53 -0.15
C 0.90 1.93 -0.47
C 2.37 2.21 -0.56
O 0.07 2.80 -0.65
C -0.40 -2.26 0.50
F 0.46 -2.02 1.50
F 0.34 -2.49 -0.60
F -1.04 -3.39 0.79
H -3.08 -2.26 0.63
H -3.34 -0.46 0.25
H -1.51 1.00 -0.17
H 1.30 -0.19 -0.02
H 2.85 1.95 0.39
H 2.55 3.25 -0.79
H 2.82 1.57 -1.32

Rotational constants (GHz): 2.168, 0.581, 0.500

## C=C(/C=C\C(C)=O)C(F)(F)F, C7H7F3O

18
C7H7F3O
C -1.80 0.57 -0.94
C -1.34 0.54 0.31
C 0.04 0.75 0.77
C 1.21 0.39 0.21
C 1.45 -0.37 -1.03
C 2.67 -1.27 -1.00
O 0.75 -0.30 -2.02
C -2.30 0.33 1.45
F -3.55 0.11 1.06
F -1.93 -0.71 2.21
F -2.32 1.40 2.27
H -1.14 0.74 -1.77
H -2.86 0.42 -1.13
H 0.11 1.22 1.74
H 2.10 0.61 0.79
H 2.74 -1.82 -1.93
H 3.56 -0.66 -0.86
H 2.61 -1.95 -0.15

Rotational constants (GHz): 2.359, 0.565, 0.522

## O=C1[C@H](C2CC2)CC[C@@H]1c1ccccc1, C14H16O

31
C14H16O
O -0.97 1.50 -1.79
C -0.27 0.54 -1.56
C -0.66 -0.92 -1.76
C -1.90 -1.36 -1.01
C -2.20 -0.82 0.36
C -3.09 -0.47 -0.81
C 0.59 -1.71 -1.35
C 1.76 -0.72 -1.52
C 1.19 0.63 -1.08
C 1.18 0.89 0.41
C 1.64 -0.03 1.35
C 1.58 0.26 2.71
C 1.06 1.47 3.15
C 0.60 2.40 2.22
C 0.66 2.11 0.86
H -0.83 -1.03 -2.83
H -2.12 -2.41 -1.16
H -2.58 -1.51 1.10
H -1.56 -0.04 0.74
H -3.03 0.54 -1.18
H -4.07 -0.93 -0.85
H 0.72 -2.61 -1.93
H 0.50 -2.00 -0.30
H 2.03 -0.66 -2.58
H 2.65 -1.01 -0.98
H 1.66 1.47 -1.58
H 2.04 -0.98 1.04
H 1.94 -0.46 3.43
H 1.01 1.69 4.21
H 0.19 3.34 2.55
H 0.28 2.82 0.14

Rotational constants (GHz): 0.936, 0.492, 0.444

## CSc1ccc([C@@H]2CO2)cc1, C9H10OS

21
C9H10OS
C 3.86 0.83 -0.44
S 3.24 -0.83 -0.17
C 1.52 -0.58 0.03
C 0.89 0.67 -0.02
C -0.49 0.77 0.15
C -1.26 -0.37 0.36
C -2.73 -0.28 0.51
C -3.55 0.47 -0.46
O -3.28 1.00 0.84
C -0.63 -1.61 0.43
C 0.74 -1.72 0.26
H 4.93 0.73 -0.57
H 3.43 1.28 -1.33
H 3.67 1.47 0.42
H 1.46 1.57 -0.18
H -0.96 1.74 0.13
H -3.20 -1.10 1.03
H -3.05 0.97 -1.28
H -4.58 0.18 -0.62
H -1.22 -2.50 0.61
H 1.22 -2.69 0.31

Rotational constants (GHz): 3.039, 0.449, 0.403

## C=C(CO/C=C/C(C)=O)c1ccc(N)cc1, C13H15NO2

31
C13H15NO2
C 0.33 1.46 -2.85
C 0.18 0.70 -1.76
C -0.91 1.04 -0.79
O -0.32 1.23 0.50
C -1.17 1.51 1.50
C -2.50 1.62 1.44
C -3.32 1.93 2.62
C -2.64 2.14 3.96
O -4.53 2.02 2.52
C 0.99 -0.50 -1.49
C 2.27 -0.64 -2.04
C 3.03 -1.78 -1.83
C 2.53 -2.83 -1.05
N 3.27 -4.01 -0.89
C 1.27 -2.70 -0.48
C 0.52 -1.55 -0.70
H -0.27 2.35 -3.00
H 1.04 1.21 -3.63
H -1.42 1.96 -1.09
H -1.65 0.24 -0.72
H -0.62 1.63 2.43
H -3.06 1.50 0.52
H -1.95 2.97 3.91
H -2.08 1.25 4.25
H -3.41 2.34 4.70
H 2.70 0.16 -2.62
H 4.02 -1.86 -2.26
H 3.04 -4.53 -0.06
H 4.26 -3.90 -1.00
H 0.86 -3.49 0.13
H -0.46 -1.48 -0.23

Rotational constants (GHz): 1.048, 0.207, 0.183

## C=C(CO/C=C\C(C)=O)c1ccc(N)cc1, C13H15NO2

31
C13H15NO2
C 2.10 0.83 2.54
C 1.01 0.64 1.80
C 0.04 1.77 1.61
O -0.19 1.93 0.21
C -1.19 2.78 -0.11
C -1.68 2.92 -1.35
C -1.30 2.19 -2.57
C -0.25 1.11 -2.51
O -1.86 2.46 -3.62
C 0.68 -0.65 1.16
C -0.65 -1.02 0.91
C -0.96 -2.24 0.31
C 0.05 -3.12 -0.07
N -0.25 -4.36 -0.62
C 1.38 -2.75 0.16
C 1.68 -1.53 0.76
H 2.32 1.81 2.96
H 2.78 0.03 2.77
H 0.45 2.70 2.02
H -0.91 1.56 2.10
H -1.58 3.37 0.71
H -2.46 3.66 -1.49
H -0.14 0.68 -3.50
H -0.52 0.35 -1.78
H 0.70 1.54 -2.18
H -1.46 -0.36 1.18
H -1.99 -2.50 0.14
H -1.14 -4.40 -1.08
H 0.48 -4.76 -1.18
H 2.18 -3.41 -0.14
H 2.72 -1.25 0.89

Rotational constants (GHz): 0.663, 0.349, 0.256